# Calculated effects of one substituent (isolated molecules, 298.15 K, from a machine-learned potential, ±0.02 eV)

## Bond dissociation enthalpy

substituent: molecule; product; bond dissociation enthalpy (eV)
- vinyl: C=Cc1ccc(C(=O)O)cn1; C=Cc1[c]cc(C(=O)O)cn1 + [H]; 4.906
- cyclopropyl: O=C(O)c1ccc(C2CC2)nc1; O=C(O)c1c[c]c(C2CC2)nc1 + [H]; 4.915
- aminomethyl: NCc1ccc(C(=O)O)cn1; NCc1[c]cc(C(=O)O)cn1 + [H]; 4.917
- hydroxymethyl: O=C(O)c1ccc(CO)nc1; O=C(O)c1c[c]c(CO)nc1 + [H]; 4.931
- methylthio: CSc1ccc(C(=O)O)cn1; CSc1[c]cc(C(=O)O)cn1 + [H]; 4.941
- mercapto: O=C(O)c1ccc(S)nc1; O=C(O)c1c[c]c(S)nc1 + [H]; 4.941
- chloro: O=C(O)c1ccc(Cl)nc1; O=C(O)c1c[c]c(Cl)nc1 + [H]; 4.983
- nitro: O=C(O)c1ccc([N+](=O)[O-])nc1; O=C(O)c1c[c]c([N+](=O)[O-])nc1 + [H]; 5.018

- mercapto: CS(=O)CC(=O)S; [CH2]S(C)=O + O=[C]S; 3.490
- methylthio: CSC(=O)CS(C)=O; CS[C]=O + [CH2]S(C)=O; 3.510
- H: CS(=O)CC=O; [CH2]S(C)=O + [CH]=O; 3.522
- chloro: CS(=O)CC(=O)Cl; [CH2]S(C)=O + O=[C]Cl; 3.586
- acetyl: CC(=O)C(=O)CS(C)=O; CC(=O)[C]=O + [CH2]S(C)=O; 3.605
- 4-methylphenyl: Cc1ccc(C(=O)CS(C)=O)cc1; Cc1ccc([C]=O)cc1 + [CH2]S(C)=O; 3.617
- 2-hydroxyethyl: CS(=O)CC(=O)CCO; [CH2]S(C)=O + O=[C]CCO; 3.717
- amino: CS(=O)CC(N)=O; [CH2]S(C)=O + N[C]=O; 3.907

## Hydrolysis of the C(=O)-N bond with O

substituent: molecule; product; reaction enthalpy (eV)
- cyclopropyl: CC(C)CN(C)C(=O)CC1CC1; CNCC(C)C + O=C(O)CC1CC1; 0.235
- fluoro: CC(C)CN(C)C(=O)CF; CNCC(C)C + O=C(O)CF; 0.333
- hydroxymethyl: CC(C)CN(C)C(=O)CCO; CNCC(C)C + O=C(O)CCO; 0.335
- methoxycarbonyl: COC(=O)CC(=O)N(C)CC(C)C; CNCC(C)C + COC(=O)CC(=O)O; 0.338
- formyl: CC(C)CN(C)C(=O)CC=O; CNCC(C)C + O=CCC(=O)O; 0.350
- methylthio: CSCC(=O)N(C)CC(C)C; CNCC(C)C + CSCC(=O)O; 0.372
- phenyl: CC(C)CN(C)C(=O)Cc1ccccc1; CNCC(C)C + O=C(O)Cc1ccccc1; 0.372
- cyano: CC(C)CN(C)C(=O)CC#N; CNCC(C)C + N#CCC(=O)O; 0.412